Conformers, computed (gas phase, atoms numbered as in the SMILES, hydrogens last, from a machine-learned potential, ±0.004 eV)

COC(=O)[C@]1(C(=O)O)CSCC[C@]1(F)/C(F)=C\C(C)C:

conformer: shape | energy above the lowest (eV)
- 1: C1-O2-C3-O4 -2°; O2-C3-C5-C6 -46°; C3-C5-C6-O7 129°; C5-C6-O8-H24 -178°; C12-C13-C15-F16 -71°; C3 on C5 equatorial; C6 on C5 axial; F14 on C13 equatorial; C15 on C13 axial | 0.000
- 2: C1-O2-C3-O4 -3°; O2-C3-C5-C6 -40°; C3-C5-C6-O7 -78°; C5-C6-O8-H24 -8°; C12-C13-C15-F16 -41°; C3 on C5 equatorial; C6 on C5 axial; F14 on C13 equatorial; C15 on C13 axial | 0.063
- 3: C1-O2-C3-O4 1°; O2-C3-C5-C6 99°; C3-C5-C6-O7 142°; C5-C6-O8-H24 -178°; C12-C13-C15-F16 -102°; C3 on C5 equatorial; C6 on C5 axial; F14 on C13 equatorial; C15 on C13 axial | 0.071
- 4: C1-O2-C3-O4 0°; O2-C3-C5-C6 90°; C3-C5-C6-O7 -105°; C5-C6-O8-H24 6°; C12-C13-C15-F16 -112°; C3 on C5 equatorial; C6 on C5 axial; F14 on C13 equatorial; C15 on C13 axial | 0.124
- 5: C1-O2-C3-O4 1°; O2-C3-C5-C6 -54°; C3-C5-C6-O7 132°; C5-C6-O8-H24 -177°; C12-C13-C15-F16 -55° | 0.129

COC(=O)[C@]1(C(=O)O)CSCC[C@@]1(F)/C(F)=C/C(C)C:

- 1: C1-O2-C3-O4 0°; O2-C3-C5-C6 55°; C3-C5-C6-O7 -135°; C5-C6-O8-H24 180°; C12-C13-C15-F16 54°; C3 on C5 axial; C6 on C5 equatorial; F14 on C13 equatorial; C15 on C13 axial | 0.000
- 2: C1-O2-C3-O4 6°; O2-C3-C5-C6 -34°; C3-C5-C6-O7 116°; C5-C6-O8-H24 -180°; C12-C13-C15-F16 -156°; C3 on C5 equatorial; C6 on C5 axial; F14 on C13 axial; C15 on C13 equatorial | 0.025
- 3: C1-O2-C3-O4 1°; O2-C3-C5-C6 -127°; C3-C5-C6-O7 -130°; C5-C6-O8-H24 -180°; C12-C13-C15-F16 55°; C3 on C5 axial; C6 on C5 equatorial; F14 on C13 equatorial; C15 on C13 axial | 0.041
- 4: C1-O2-C3-O4 -1°; O2-C3-C5-C6 -52°; C3-C5-C6-O7 -44°; C5-C6-O8-H24 176°; C12-C13-C15-F16 69°; C3 on C5 equatorial; C6 on C5 axial; F14 on C13 axial; C15 on C13 equatorial | 0.055
- 5: C1-O2-C3-O4 -4°; O2-C3-C5-C6 158°; C3-C5-C6-O7 111°; C5-C6-O8-H24 178°; C12-C13-C15-F16 -159°; C3 on C5 equatorial; C6 on C5 axial; F14 on C13 axial; C15 on C13 equatorial | 0.055

COC(=O)[C@]1(C(=O)O)CSCC[C@@]1(F)/C(F)=C\C(C)C:

- 1: C1-O2-C3-O4 -3°; O2-C3-C5-C6 -38°; C3-C5-C6-O7 120°; C5-C6-O8-H24 -179°; C12-C13-C15-F16 36°; C3 on C5 equatorial; C6 on C5 axial; F14 on C13 axial; C15 on C13 equatorial | 0.000
- 2: C1-O2-C3-O4 -1°; O2-C3-C5-C6 58°; C3-C5-C6-O7 -136°; C5-C6-O8-H24 -180°; C12-C13-C15-F16 42°; C3 on C5 axial; C6 on C5 equatorial; F14 on C13 equatorial; C15 on C13 axial | 0.015
- 3: C1-O2-C3-O4 2°; O2-C3-C5-C6 -125°; C3-C5-C6-O7 -130°; C5-C6-O8-H24 -178°; C12-C13-C15-F16 45°; C3 on C5 axial; C6 on C5 equatorial; F14 on C13 equatorial; C15 on C13 axial | 0.065
- 4: C1-O2-C3-O4 -1°; O2-C3-C5-C6 -63°; C3-C5-C6-O7 -29°; C5-C6-O8-H24 176°; C12-C13-C15-F16 84°; C3 on C5 equatorial; C6 on C5 axial; F14 on C13 axial; C15 on C13 equatorial | 0.089
- 5: C1-O2-C3-O4 -4°; O2-C3-C5-C6 155°; C3-C5-C6-O7 -75°; C5-C6-O8-H24 -177°; C12-C13-C15-F16 -158°; C3 on C5 equatorial; C6 on C5 axial; F14 on C13 axial; C15 on C13 equatorial | 0.126

O=[N+]([O-])[C@H](O)/C=C/F:

- 1: O1-N2-C4-O5 -163°; N2-C4-O5-H10 -26°; N2-C4-C6-C7 124°; hydrogen bond O5-H···O3 2.00 Å | 0.000
- 2: O1-N2-C4-O5 34°; N2-C4-O5-H10 -47°; N2-C4-C6-C7 -114° | 0.021
- 3: O1-N2-C4-O5 36°; N2-C4-O5-H10 -62°; N2-C4-C6-C7 5° | 0.053

O=[N+]([O-])[C@H](O)/C=C\F:

- 1: O1-N2-C4-O5 -149°; N2-C4-O5-H10 -46°; N2-C4-C6-C7 -114° | 0.000
- 2: O1-N2-C4-O5 -153°; N2-C4-O5-H10 -68°; N2-C4-C6-C7 97° | 0.033
- 3: O1-N2-C4-O5 -147°; N2-C4-O5-H10 -55°; N2-C4-C6-C7 2° | 0.097

CN(C)[C@H]1CCCc2ccc(C(=O)Oc3cncs3)nc2NC1:

- 1: C1-N2-C4-C5 178°; C10-C11-C12-O13 -3°; C11-C12-O14-C15 180°; C12-O14-C15-C16 -2° | 0.000
- 2: C1-N2-C4-C5 162°; C10-C11-C12-O13 4°; C11-C12-O14-C15 180°; C12-O14-C15-C16 180° | 0.045
- 3: C1-N2-C4-C5 74°; C10-C11-C12-O13 -2°; C11-C12-O14-C15 179°; C12-O14-C15-C16 -5° | 0.104
- 4: C1-N2-C4-C5 -57°; C10-C11-C12-O13 -2°; C11-C12-O14-C15 -180°; C12-O14-C15-C16 -10° | 0.110
- 5: C1-N2-C4-C5 69°; C10-C11-C12-O13 -2°; C11-C12-O14-C15 -180°; C12-O14-C15-C16 0° | 0.112